Calculated positions (bohr) and forces (hartree/bohr, ±0.00018), distorted molecules. Atoms in the order of the SMILES, hydrogens last

C=C(CO/C=C\OC(F)(F)F)C(=O)O

Energy above the relaxed shape: 0.0179 hartree

atom  x (bohr)  y (bohr)  z (bohr)  Fx (hartree/bohr)  Fy (hartree/bohr)  Fz (hartree/bohr)
C1    3.442     -0.495    2.984     -0.0055            0.0634             0.0500
C2    3.297     -2.099    1.141     -0.0034            -0.0234            -0.0142
C3    1.118     -2.268    -0.622    -0.0094            0.0021             0.0064
O4    -0.667    -0.354    0.000     0.0047             0.0065             0.0037
C5    -2.819    -0.424    -1.347    -0.0194            0.0028             -0.0159
C6    -4.476    1.501     -1.486    0.0461             -0.0255            0.0185
O7    -3.902    3.564     -0.054    -0.0245            0.0569             -0.0030
C8    -5.128    5.776     -0.853    0.0249             -0.0126            -0.0086
F9    -7.630    5.579     -0.871    0.0042             -0.0025            0.0058
F10   -4.434    7.639     0.672     -0.0047            -0.0122            -0.0080
F11   -4.464    6.385     -3.268    -0.0025            -0.0050            0.0225
C12   5.264     -3.993    0.770     -0.0203            -0.0559            -0.0772
O13   5.076     -5.621    -0.987    0.0081             0.0447             0.0519
O14   7.203     -3.872    2.276     0.0310             -0.0078            0.0144
H15   5.061     -0.360    4.293     -0.0102            -0.0064            -0.0116
H16   1.951     0.995     3.277     0.0165             -0.0216            -0.0050
H17   1.817     -2.020    -2.511    -0.0009            -0.0010            -0.0127
H18   0.195     -4.090    -0.423    0.0016             -0.0054            -0.0038
H19   -3.268    -2.120    -2.384    0.0019             -0.0045            -0.0003
H20   -6.195    1.427     -2.431    -0.0249            -0.0023            -0.0148
H21   8.417     -5.188    1.783     -0.0132            0.0097             0.0019

C=C(/C=C/C(F)F)Oc1ccccc1

Energy above the relaxed shape: 0.2351 hartree

atom  x (bohr)  y (bohr)  z (bohr)  Fx (hartree/bohr)  Fy (hartree/bohr)  Fz (hartree/bohr)
C1    1.924     -2.622    1.892     0.2096             0.1750             -0.1430
C2    1.985     -0.333    0.478     0.0121             -0.0850            0.0043
C3    4.286     0.397     -0.775    0.0374             -0.0239            0.0584
C4    4.740     2.344     -2.120    -0.1533            0.1103             -0.0820
C5    6.721     3.489     -3.453    0.1581             -0.0178            0.1885
F6    7.592     6.043     -2.414    -0.0400            -0.0366            -0.0309
F7    6.715     3.379     -5.732    -0.0128            0.0159             -0.1287
O8    0.082     0.853     -0.585    -0.0883            -0.0007            0.0120
C9    -2.474    -0.052    0.251     0.0563             0.0304             0.0457
C10   -3.340    0.879     2.617     -0.0470            -0.0508            -0.0662
C11   -5.745    0.123     3.370     -0.0164            -0.0602            -0.0555
C12   -7.124    -1.779    1.936     0.1789             0.0724             -0.0477
C13   -5.866    -2.709    -0.297    -0.1268            -0.0327            0.0480
C14   -3.634    -1.980    -0.998    0.1142             0.0141             -0.0974
H15   0.522     -3.163    2.537     -0.2397            -0.0993            0.1124
H16   3.701     -3.256    2.379     0.0304             -0.0179            0.0106
H17   5.995     -0.339    -0.034    0.0142             -0.0245            0.0087
H18   2.639     3.489     -3.041    0.0566             -0.0327            0.0320
H19   8.572     2.413     -2.515    -0.0323            0.0190             -0.0325
H20   -2.411    2.215     3.553     0.0414             0.0531             0.0369
H21   -6.772    0.728     4.892     -0.0101            0.0244             0.0430
H22   -8.732    -2.434    2.390     -0.1180            -0.0422            0.0355
H23   -7.103    -3.976    -1.363    0.0152             -0.0025            -0.0023
H24   -2.450    -2.646    -2.878    -0.0397            0.0123             0.0501

CC(=O)O[C@H](C)OC(F)(F)F

Energy above the relaxed shape: 0.2259 hartree

atom  x (bohr)  y (bohr)  z (bohr)  Fx (hartree/bohr)  Fy (hartree/bohr)  Fz (hartree/bohr)
C1    4.463     -2.985    -1.350    -0.0366            0.0398             0.0035
C2    1.950     -2.107    -0.471    -0.0651            -0.0854            0.1395
O3    1.044     -3.395    1.560     0.0282             0.0637             -0.0979
O4    0.786     -0.036    -1.324    0.0164             -0.0518            -0.0160
C5    -1.833    0.351     -0.172    0.2402             -0.1250            0.1704
C6    -3.662    -0.687    -1.277    -0.1964            -0.1610            -0.0648
O7    -1.841    2.582     -0.117    -0.0222            0.3462             -0.0322
C8    -0.932    4.137     1.563     0.0591             0.0565             0.1100
F9    -0.770    6.829     1.135     -0.0232            -0.0778            -0.0212
F10   1.554     3.734     2.543     -0.0347            -0.0120            -0.0441
F11   -2.214    3.950     3.811     -0.0097            0.0003             -0.0307
H12   4.030     -3.191    -3.319    0.0325             0.0041             -0.0176
H13   5.310     -1.368    -0.448    0.0339             0.0173             -0.0267
H14   5.233     -4.501    -0.298    -0.0091            -0.0224            0.0020
H15   -1.459    -0.248    1.798     -0.0074            -0.0216            -0.0088
H16   -3.557    -2.880    -0.741    -0.0100            0.0473             -0.0239
H17   -5.372    0.167     -0.385    0.0062             -0.0159            -0.0059
H18   -3.796    -0.236    -3.192    -0.0021            -0.0022            -0.0356

CS[C@H]1C=C(c2ccc([N+](=O)[O-])cc2)C1

Energy above the relaxed shape: 0.0645 hartree

atom  x (bohr)  y (bohr)  z (bohr)  Fx (hartree/bohr)  Fy (hartree/bohr)  Fz (hartree/bohr)
C1    -0.830    -6.607    -3.345    -0.0003            0.0002             -0.0002
S2    -3.698    -7.204    -1.612    0.0026             0.0001             0.0012
C3    -3.865    -4.412    0.327     -0.0680            -0.0124            -0.0428
C4    -1.751    -3.365    1.412     0.1335             -0.2113            0.1996
C5    -1.511    -1.251    0.589     -0.0037            0.1761             -0.0868
C6    0.070     0.991     0.786     0.0028             -0.0019            0.0027
C7    2.136     1.066     2.439     -0.0012            -0.0018            0.0003
C8    3.633     3.201     2.610     0.0010             0.0012             0.0003
C9    3.047     5.269     1.103     -0.0002            -0.0006            0.0001
N10   4.627     7.539     1.279     0.0003             0.0010             0.0000
O11   4.096     9.323     -0.091    0.0000             -0.0006            0.0003
O12   6.378     7.511     2.785     -0.0002            -0.0001            -0.0003
C13   1.022     5.263     -0.553    -0.0001            0.0005             -0.0002
C14   -0.464    3.107     -0.699    -0.0010            -0.0011            -0.0003
C15   -3.856    -1.759    -0.978    -0.0256            0.0209             -0.0283
H16   -0.977    -4.906    -4.489    -0.0001            -0.0001            -0.0001
H17   0.784     -6.464    -2.086    0.0003             -0.0001            0.0004
H18   -0.571    -8.220    -4.590    0.0001             0.0000             0.0000
H19   -5.496    -4.721    1.546     0.0011             0.0002             0.0007
H20   -0.305    -4.485    3.045     -0.0398            0.0301             -0.0449
H21   2.558     -0.559    3.602     -0.0002            -0.0001            -0.0003
H22   5.228     3.300     3.876     -0.0002            -0.0001            -0.0002
H23   0.636     6.915     -1.684    0.0002             -0.0005            0.0003
H24   -2.057    3.061     -1.979    0.0002             -0.0001            0.0002
H25   -3.572    -1.826    -3.015    -0.0006            -0.0001            -0.0010
H26   -5.495    -0.584    -0.553    -0.0007            0.0004             -0.0005

COCc1cccc(CS)c1

Energy above the relaxed shape: 0.0248 hartree

atom  x (bohr)  y (bohr)  z (bohr)  Fx (hartree/bohr)  Fy (hartree/bohr)  Fz (hartree/bohr)
C1    -0.264    -1.197    5.556     0.0000             0.0010             0.0001
O2    2.008     -1.966    4.389     0.0008             -0.0002            0.0011
C3    1.567     -3.452    2.216     0.0029             0.0026             0.0009
C4    0.396     -1.980    0.072     -0.0321            -0.0354            -0.0048
C5    -1.778    -3.120    -1.174    0.0864             0.1907             -0.0573
C6    -2.715    -1.529    -3.233    -0.0015            -0.0388            0.0265
C7    -1.693    0.787     -3.900    0.0026             -0.0062            0.0070
C8    0.390     1.749     -2.591    -0.0005            0.0010             -0.0005
C9    1.464     4.284     -3.251    0.0012             0.0001             -0.0001
S10   -0.385    6.900     -1.981    0.0000             -0.0003            -0.0002
C11   1.420     0.350     -0.622    -0.0069            -0.0046            -0.0033
H12   -1.399    -0.008    4.304     0.0002             -0.0002            0.0003
H13   -1.394    -2.834    6.117     -0.0003            -0.0005            0.0001
H14   0.252     -0.126    7.229     -0.0001            -0.0002            -0.0003
H15   3.414     -4.170    1.660     0.0007             -0.0005            0.0002
H16   0.361     -5.070    2.683     0.0002             0.0001             0.0003
H17   -2.499    -4.702    -0.701    -0.0500            -0.1095            0.0327
H18   -4.328    -2.263    -4.250    -0.0016            0.0030             -0.0035
H19   -2.516    1.875     -5.422    -0.0008            -0.0008            -0.0002
H20   3.407     4.453     -2.597    -0.0007            -0.0001            -0.0002
H21   1.448     4.590     -5.287    -0.0001            -0.0001            0.0003
H22   -0.280    6.143     0.428     -0.0001            0.0001             0.0002
H23   3.029     1.076     0.417     -0.0004            -0.0012            0.0006

CC#CCO[SiH2]OC

Energy above the relaxed shape: 0.0193 hartree

atom  x (bohr)  y (bohr)  z (bohr)  Fx (hartree/bohr)  Fy (hartree/bohr)  Fz (hartree/bohr)
C1    0.556     5.352     0.251     -0.0002            0.0001             0.0001
C2    -1.075    3.130     0.183     0.0003             0.0003             0.0001
C3    -2.407    1.281     0.142     -0.0002            -0.0004            -0.0001
C4    -3.914    -1.042    0.113     0.0002             0.0000             -0.0005
O5    -2.827    -3.025    1.543     0.0003             -0.0001            0.0001
Si6   0.196     -3.596    1.826     0.0000             -0.0002            0.0012
O7    1.650     -3.847    -0.874    0.0038             0.0034             -0.0044
C8    2.990     -1.890    -2.109    0.0500             -0.0308            -0.0278
H9    2.331     4.902     1.188     0.0001             0.0000             0.0001
H10   -0.342    6.889     1.281     0.0001             -0.0002            -0.0001
H11   0.981     6.006     -1.652    0.0000             0.0001             -0.0001
H12   -5.779    -0.674    0.896     -0.0002            0.0001             0.0001
H13   -4.160    -1.669    -1.837    0.0000             0.0001             0.0001
H14   1.470     -1.598    3.298     0.0000             0.0000             -0.0001
H15   0.278     -6.061    3.080     0.0000             0.0002             -0.0002
H16   4.942     -2.880    -3.242    -0.0603            0.0319             0.0347
H17   1.787     -0.975    -3.508    0.0031             -0.0024            -0.0020
H18   3.645     -0.464    -0.769    0.0031             -0.0020            -0.0012